Heats of reaction (calculated, gas phase, 298.15 K, ±0.6 kcal/mol)

reaction: ΔH (kcal/mol); ΔG (kcal/mol)
- N + O=C(O)C1COOC1 → NC(=O)C1COOC1 + O: -1.8; -1.9
- NCC1(Cl)COOC1 + Cl → NCC1COOC1 + ClCl: 31.2; 30.3
- CC1COOC1 + O=CO → O=C(O)C1COOC1 + C: -7.7; -5.8
- [SiH3]C1(Cl)COOC1 + Cl → [SiH3]C1COOC1 + ClCl: 28.3; 27.5